## Bond dissociation enthalpies (calculated, gas phase, 298.15 K, some bonds left out, ±0.02 eV)

### CC(=O)NCCC(C)S

| bond | radicals formed | bond dissociation enthalpy (eV) |
| --- | --- | --- |
| C-S | C[CH]CCNC(C)=O + sulfanyl radical ([SH]) | 3.199 |
| C-C | [CH2]NC(C)=O + [CH2]C(C)S | 3.565 |
| C-C | CC(=O)NCC[CH]S + methyl radical ([CH3]) | 3.578 |
| C-C | [CH2]CNC(C)=O + C[CH]S | 3.637 |
| S-H | CC(=O)NCCC(C)[S] + hydrogen atom ([H]) | 3.760 |
| C-C | methyl radical ([CH3]) + CC(S)CCN[C]=O | 3.828 |
| C-H | CC(=O)N[CH]CC(C)S + hydrogen atom ([H]) | 3.981 |
| C-H | C[C](S)CCNC(C)=O + hydrogen atom ([H]) | 3.994 |
| C-N | acetyl radical (C[C]=O) + CC(S)CC[NH] | 4.127 |
| C-N | CC([NH])=O + [CH2]CC(C)S | 4.145 |
| C-H | [CH2]C(=O)NCCC(C)S + hydrogen atom ([H]) | 4.217 |
| C-H | CC(=O)NC[CH]C(C)S + hydrogen atom ([H]) | 4.265 |
| C-H | [CH2]C(S)CCNC(C)=O + hydrogen atom ([H]) | 4.358 |
| N-H | CC(=O)[N]CCC(C)S + hydrogen atom ([H]) | 4.595 |

### CC(OO)B(O)O

| bond | radicals formed | bond dissociation enthalpy (eV) |
| --- | --- | --- |
| O-O | CC([O])B(O)O + hydroxyl radical ([OH]) | 1.651 |
| C-O | C[CH]B(O)O + [O]O | 2.675 |
| C-C | methyl radical ([CH3]) + OO[CH]B(O)O | 3.410 |
| O-H | CC(O[O])B(O)O + hydrogen atom ([H]) | 3.716 |
| C-H | [CH2]C(OO)B(O)O + hydrogen atom ([H]) | 4.388 |
| O-H | CC(OO)B([O])O + hydrogen atom ([H]) | 4.878 |
| B-O | CC([B]O)OO + hydroxyl radical ([OH]) | 6.423 |

### CCCS(=O)(=O)NCO

| bond | radicals formed | bond dissociation enthalpy (eV) |
| --- | --- | --- |
| N-S | CCC[S](=O)=O + [NH]CO | 3.315 |
| C-S | [CH2]CC + O=[S](=O)NCO | 3.359 |
| C-C | methyl radical ([CH3]) + [CH2]CS(=O)(=O)NCO | 3.875 |
| C-N | CCCS([NH])(=O)=O + [CH2]O | 3.961 |
| C-C | ethyl radical ([CH2]C) + [CH2]S(=O)(=O)NCO | 3.995 |
| C-O | [CH2]NS(=O)(=O)CCC + hydroxyl radical ([OH]) | 4.148 |
| C-H | CCCS(=O)(=O)N[CH]O + hydrogen atom ([H]) | 4.208 |
| C-H | C[CH]CS(=O)(=O)NCO + hydrogen atom ([H]) | 4.251 |
| C-H | CC[CH]S(=O)(=O)NCO + hydrogen atom ([H]) | 4.353 |
| C-H | [CH2]CCS(=O)(=O)NCO + hydrogen atom ([H]) | 4.422 |
| N-H | CCCS(=O)(=O)[N]CO + hydrogen atom ([H]) | 4.533 |
| O-H | CCCS(=O)(=O)NC[O] + hydrogen atom ([H]) | 4.664 |

### CC(=O)N=CNC(C)=O

| bond | radicals formed | bond dissociation enthalpy (eV) |
| --- | --- | --- |
| C-C | methyl radical ([CH3]) + CC(=O)NC=N[C]=O | 3.554 |
| C-N | acetyl radical (C[C]=O) + CC(=O)NC=[N] | 3.674 |
| C-C | CC(=O)N=CN[C]=O + methyl radical ([CH3]) | 3.956 |
| C-N | CC(=O)N=C[NH] + acetyl radical (C[C]=O) | 4.128 |
| C-H | [CH2]C(=O)N=CNC(C)=O + hydrogen atom ([H]) | 4.183 |
| C-H | [CH2]C(=O)NC=NC(C)=O + hydrogen atom ([H]) | 4.245 |
| C-H | CC(=O)N=[C]NC(C)=O + hydrogen atom ([H]) | 4.506 |
| C-N | [CH]=NC(C)=O + CC([NH])=O | 4.680 |
| N-H | CC(=O)[N]C=NC(C)=O + hydrogen atom ([H]) | 4.851 |